**Computed effects of one substituent (gas phase, 298.15 K, from a machine-learned potential, ±2 kJ/mol)**

**Bond dissociation enthalpy**

{"substituent": "allyl", "molecule": "C=CCC(C=C)OC=C", "product": "[CH]=CC(CC=C)OC=C + [H]", "bond_dissociation_enthalpy_kj_per_mol": 466}
{"substituent": "cyclopropyl", "molecule": "C=COC(C=C)C1CC1", "product": "[CH]=CC(OC=C)C1CC1 + [H]", "bond_dissociation_enthalpy_kj_per_mol": 466}
{"substituent": "2-furyl", "molecule": "C=COC(C=C)c1ccco1", "product": "[CH]=CC(OC=C)c1ccco1 + [H]", "bond_dissociation_enthalpy_kj_per_mol": 468}
{"substituent": "methylthio", "molecule": "C=COC(C=C)SC", "product": "[CH]=CC(OC=C)SC + [H]", "bond_dissociation_enthalpy_kj_per_mol": 468}
{"substituent": "trifluoromethoxy", "molecule": "C=COC(C=C)OC(F)(F)F", "product": "[CH]=CC(OC=C)OC(F)(F)F + [H]", "bond_dissociation_enthalpy_kj_per_mol": 469}

{"substituent": "H", "molecule": "NCCc1ccncc1", "product": "[NH]CCc1ccncc1 + [H]", "bond_dissociation_enthalpy_kj_per_mol": 420}
{"substituent": "acetamido", "molecule": "CC(=O)NC(N)Cc1ccncc1", "product": "CC(=O)NC([NH])Cc1ccncc1 + [H]", "bond_dissociation_enthalpy_kj_per_mol": 421}
{"substituent": "propynyl", "molecule": "CC#CC(N)Cc1ccncc1", "product": "CC#CC([NH])Cc1ccncc1 + [H]", "bond_dissociation_enthalpy_kj_per_mol": 426}
{"substituent": "hydroxy", "molecule": "NC(O)Cc1ccncc1", "product": "[NH]C(O)Cc1ccncc1 + [H]", "bond_dissociation_enthalpy_kj_per_mol": 427}
{"substituent": "fluoro", "molecule": "NC(F)Cc1ccncc1", "product": "[NH]C(F)Cc1ccncc1 + [H]", "bond_dissociation_enthalpy_kj_per_mol": 440}

**Deprotonation enthalpy**

{"substituent": "difluoromethyl", "molecule": "CC#CC(CC(F)F)OC(C)=O", "product": "[CH2-]C(=O)OC(C#CC)CC(F)F", "deprotonation_enthalpy_kj_per_mol": 1518}
{"substituent": "4-fluorophenyl", "molecule": "CC#CC(Cc1ccc(F)cc1)OC(C)=O", "product": "[CH2-]C(=O)OC(C#CC)Cc1ccc(F)cc1", "deprotonation_enthalpy_kj_per_mol": 1524}
{"substituent": "methylthio", "molecule": "CC#CC(CSC)OC(C)=O", "product": "[CH2-]C(=O)OC(C#CC)CSC", "deprotonation_enthalpy_kj_per_mol": 1530}
{"substituent": "2-furyl", "molecule": "CC#CC(Cc1ccco1)OC(C)=O", "product": "[CH2-]C(=O)OC(C#CC)Cc1ccco1", "deprotonation_enthalpy_kj_per_mol": 1531}
{"substituent": "4-aminophenyl", "molecule": "CC#CC(Cc1ccc(N)cc1)OC(C)=O", "product": "[CH2-]C(=O)OC(C#CC)Cc1ccc(N)cc1", "deprotonation_enthalpy_kj_per_mol": 1537}